Computed enthalpies of homolysis (gas phase, 298.15 K, ±0.5 kcal/mol)

C=CNC(C=C)C(C)=O

| bond | radicals formed | enthalpy of homolysis (kcal/mol) |
| --- | --- | --- |
| C-H | [CH]=CNC(C=C)C(C)=O + [H] | 112.8 |
| C-H | [CH]=CC(NC=C)C(C)=O + [H] | 111.6 |
| C-H | C=[C]C(NC=C)C(C)=O + [H] | 108.8 |
| C-H | C=[C]NC(C=C)C(C)=O + [H] | 107.9 |
| C-N | [CH]=C + C=CC([NH])C(C)=O | 101.8 |
| C-H | [CH2]C(=O)C(C=C)NC=C + [H] | 97.8 |
| N-H | C=C[N]C(C=C)C(C)=O + [H] | 87.5 |
| C-C | C=CNC([C]=O)C=C + [CH3] | 86.8 |
| C-C | C=CN[CH]C(C)=O + [CH]=C | 76.8 |
| C-H | C=CN[C](C=C)C(C)=O + [H] | 72.6 |
| C-C | C=C[CH]NC=C + C[C]=O | 62.5 |
| C-N | C=C[NH] + C=C[CH]C(C)=O | 54.2 |

C=CNC(C=C)C(C)C

| bond | radicals formed | enthalpy of homolysis (kcal/mol) |
| --- | --- | --- |
| C-H | [CH]=CNC(C=C)C(C)C + [H] | 112.5 |
| C-H | [CH]=CC(NC=C)C(C)C + [H] | 111.5 |
| C-H | C=[C]C(NC=C)C(C)C + [H] | 107.7 |
| C-H | C=[C]NC(C=C)C(C)C + [H] | 106.2 |
| C-H | [CH2]C(C)C(C=C)NC=C + [H] | 101.9 |
| C-N | [CH]=C + C=CC([NH])C(C)C | 99.1 |
| C-H | C=CNC(C=C)[C](C)C + [H] | 97.7 |
| C-C | C=CN[CH]C(C)C + [CH]=C | 91.3 |
| C-C | C=CNC([CH]C)C=C + [CH3] | 88.6 |
| N-H | C=C[N]C(C=C)C(C)C + [H] | 84.4 |
| C-H | C=CN[C](C=C)C(C)C + [H] | 78.2 |
| C-C | C=C[CH]NC=C + C[CH]C | 65.3 |
| C-N | C=C[NH] + C=C[CH]C(C)C | 57.3 |

C=CNC(C=C)C(F)F

| bond | radicals formed | enthalpy of homolysis (kcal/mol) |
| --- | --- | --- |
| C-F | C=CNC([CH]F)C=C + [F] | 121.1 |
| C-H | [CH]=CNC(C=C)C(F)F + [H] | 113.6 |
| C-H | [CH]=CC(NC=C)C(F)F + [H] | 111.3 |
| C-H | C=[C]C(NC=C)C(F)F + [H] | 109.1 |
| C-H | C=[C]NC(C=C)C(F)F + [H] | 107.6 |
| C-H | C=CNC(C=C)[C](F)F + [H] | 102.2 |
| C-N | [CH]=C + C=CC([NH])C(F)F | 100.2 |
| C-C | C=CN[CH]C(F)F + [CH]=C | 90.0 |
| N-H | C=C[N]C(C=C)C(F)F + [H] | 85.6 |
| C-H | C=CN[C](C=C)C(F)F + [H] | 79.8 |
| C-C | C=C[CH]NC=C + F[CH]F | 71.9 |
| C-N | C=C[NH] + C=C[CH]C(F)F | 58.2 |